## Isomers (calculated, isolated molecules, 298.15 K)

### C6H9ClO2S (±0.5 kcal/mol)

| isomer | ΔH relative to the lowest isomer listed (kcal/mol) |
| --- | --- |
| C=C(Cl)CO/C=C/[S@@](C)=O | 0.0 |
| C=C[C@@H](O/C=C\Cl)[S@](C)=O | 2.3 |

### C12H11NS (±0.6 kcal/mol)

| isomer | ΔH relative to the lowest isomer listed (kcal/mol) |
| --- | --- |
| C/C(=C\c1ccncc1)c1cccs1 | 0.0 |
| CS/C=C\C=C\c1ccc(C#N)cc1 | 9.9 |
| C=CCCC(=S)c1ccc(C#N)cc1 | 14.0 |

### C12H14O3 (±0.7 kcal/mol)

| isomer | ΔH relative to the lowest isomer listed (kcal/mol) |
| --- | --- |
| CO[C@@H]1COC(=O)[C@H]1c1ccc(C)cc1 | 0.0 |
| C=C[C@@H](OC(=O)CCO)c1ccccc1 | 5.7 |
| C=C[C@@H](C[C@H](C=C)c1ccco1)C(=O)O | 25.6 |
| COc1ccc([C@@H]2O[C@@H]2CC(C)=O)cc1 | 30.4 |

### C13H26NP (±0.2 kcal/mol)

| isomer | ΔH relative to the lowest isomer listed (kcal/mol) |
| --- | --- |
| CP(C)[C@@H]1CCCC[C@H]2NCCCC[C@H]12 | 0.0 |
| CP(C)[C@@H]1CCCC[C@@H]2NCCCC[C@H]21 | 1.8 |
| CP(C)[C@@H]1CCCC[C@H]2NCCCC[C@@H]12 | 2.1 |
| CP(C)[C@@H]1CCCC[C@@H]2NCCCC[C@@H]21 | 2.2 |

### C9H7FN4O (±0.7 kcal/mol)

| isomer | ΔH relative to the lowest isomer listed (kcal/mol) |
| --- | --- |
| O=C(Nc1ncn[nH]1)c1ccc(F)cc1 | 0.0 |
| O=C(Nc1nc[nH]n1)c1cccc(F)c1 | 7.4 |
| Fc1cnncc1COc1ccncn1 | 46.2 |

### C8H13ClO2S (±0.2 kcal/mol)

| isomer | ΔH relative to the lowest isomer listed (kcal/mol) |
| --- | --- |
| CS(=O)(=O)[C@@H]1CCC=C[C@H]1CCl | 0.0 |
| CS(=O)(=O)[C@@H]1CCC=C[C@@H]1CCl | 1.8 |

### C14H23F3N2O3 (±0.3 kcal/mol)

| isomer | ΔH relative to the lowest isomer listed (kcal/mol) |
| --- | --- |
| OCC[C@@H]1CC[C@@H]2NCC[C@]23CCO[C@@H]3[C@H](OC(F)(F)F)N1 | 0.0 |
| OCC[C@@H]1CC[C@@H]2NCC[C@@]23CCO[C@@H]3[C@H](OC(F)(F)F)N1 | 0.8 |
| OCC[C@@H]1CC[C@@H]2NCC[C@]23CCO[C@H]3[C@@H](OC(F)(F)F)N1 | 10.4 |
| OCC[C@@H]1CC[C@@H]2NCC[C@]23CCO[C@H]3[C@H](OC(F)(F)F)N1 | 12.3 |

### C8H10OS (±0.2 kcal/mol)

| isomer | ΔH relative to the lowest isomer listed (kcal/mol) |
| --- | --- |
| C#C[C@@H](C=C)S/C=C/OC | 0.0 |
| C#C[C@@H](C=C)S/C=C\OC | 2.9 |